## Computed conformers (gas phase, atoms numbered as in the SMILES, hydrogens last, machine-learned potential, ±0.4 kJ/mol)

### O=S(=O)(N[C@@H]1CC[C@@H]2C[C@H]3CCS[C@@]32C[C@@H]1CCO)c1ccns1

conformer: shape | relative energy (kJ/mol)
- 1: O1-S2-N4-C5 42°; S2-N4-C5-C6 -91°; C15-C16-C17-C18 61°; C16-C17-C18-O19 58°; C17-C18-O19-H46 69° | 0.0
- 2: O1-S2-N4-C5 -50°; S2-N4-C5-C6 -103°; C15-C16-C17-C18 51°; C16-C17-C18-O19 -78°; C17-C18-O19-H46 -23° | 1.4
- 3: O1-S2-N4-C5 176°; S2-N4-C5-C6 -104°; C15-C16-C17-C18 45°; C16-C17-C18-O19 50°; C17-C18-O19-H46 62° | 3.2
- 4: O1-S2-N4-C5 162°; S2-N4-C5-C6 -89°; C15-C16-C17-C18 50°; C16-C17-C18-O19 -79°; C17-C18-O19-H46 -20° | 7.7
- 5: O1-S2-N4-C5 -29°; S2-N4-C5-C6 -66°; C15-C16-C17-C18 59°; C16-C17-C18-O19 62°; C17-C18-O19-H46 -77° | 8.4

### O=S(=O)(N[C@@H]1CC[C@H]2CC[C@H]21)C1CCNCC1

- 1: O1-S2-N4-C5 -141°; S2-N4-C5-C6 -161°; O1-S2-C12-C13 -174°; S2 on C12 equatorial | 0.0
- 2: O1-S2-N4-C5 8°; S2-N4-C5-C6 -85°; O1-S2-C12-C13 -180°; S2 on C12 equatorial | 0.2
- 3: O1-S2-N4-C5 -151°; S2-N4-C5-C6 -163°; O1-S2-C12-C13 -49°; S2 on C12 equatorial | 2.5
- 4: O1-S2-N4-C5 -118°; S2-N4-C5-C6 -85°; O1-S2-C12-C13 60°; S2 on C12 equatorial | 3.5

### O=S(=O)(N[C@@H]1CC[C@@H]2CCC[C@H]2C1)[C@@H]1C[C@H]1C(F)F

- 1: O1-S2-N4-C5 179°; S2-N4-C5-C6 -115°; O1-S2-C14-C15 -87°; C15-C16-C17-F18 36°; N4 on C5 axial; C9 on C8 equatorial; C11 on C12 equatorial | 0.0
- 2: O1-S2-N4-C5 48°; S2-N4-C5-C6 -136°; O1-S2-C14-C15 166°; C15-C16-C17-F18 34°; N4 on C5 axial; C9 on C8 equatorial; C11 on C12 equatorial | 2.0
- 3: O1-S2-N4-C5 170°; S2-N4-C5-C6 -148°; O1-S2-C14-C15 38°; C15-C16-C17-F18 33°; N4 on C5 axial; C9 on C8 equatorial; C11 on C12 equatorial | 4.9
- 4: O1-S2-N4-C5 -110°; S2-N4-C5-C6 -167°; O1-S2-C14-C15 35°; C15-C16-C17-F18 -90°; N4 on C5 axial; C9 on C8 equatorial; C11 on C12 equatorial | 6.0
- 5: O1-S2-N4-C5 -154°; S2-N4-C5-C6 -154°; O1-S2-C14-C15 160°; C15-C16-C17-F18 -87°; N4 on C5 axial; C9 on C8 equatorial; C11 on C12 equatorial | 6.2

### O=S(=O)(N[C@@H]1CC[C@@H]2CCC[C@H]2C1)[C@H]1C[C@@H]1C(F)F

- 1: O1-S2-N4-C5 43°; S2-N4-C5-C6 -138°; O1-S2-C14-C15 97°; C15-C16-C17-F18 -153°; N4 on C5 axial; C9 on C8 equatorial; C11 on C12 equatorial | 0.0
- 2: O1-S2-N4-C5 -159°; S2-N4-C5-C6 -151°; O1-S2-C14-C15 91°; C15-C16-C17-F18 -153°; N4 on C5 axial; C9 on C8 equatorial; C11 on C12 equatorial | 3.7
- 3: O1-S2-N4-C5 179°; S2-N4-C5-C6 -108°; O1-S2-C14-C15 -32°; C15-C16-C17-F18 -34°; N4 on C5 axial; C9 on C8 equatorial; C11 on C12 equatorial | 4.7
- 4: O1-S2-N4-C5 20°; S2-N4-C5-C6 -84°; O1-S2-C14-C15 -29°; C15-C16-C17-F18 -150°; N4 on C5 axial; C9 on C8 equatorial; C11 on C12 equatorial | 5.4
- 5: O1-S2-N4-C5 169°; S2-N4-C5-C6 -171°; O1-S2-C14-C15 92°; C15-C16-C17-F18 -154°; N4 on C5 axial; C9 on C8 equatorial; C11 on C12 equatorial | 6.3

### O=S(=O)(N[C@@H]1CC[C@@H]2CCC[C@@H]2C1)c1cccnc1

- 1: O1-S2-N4-C5 -162°; S2-N4-C5-C6 -149°; O1-S2-C14-C15 -38°; N4 on C5 equatorial; C9 on C8 axial; C11 on C12 equatorial | 0.0
- 2: O1-S2-N4-C5 32°; S2-N4-C5-C6 -87°; O1-S2-C14-C15 2°; N4 on C5 equatorial; C9 on C8 axial; C11 on C12 equatorial | 0.3
- 3: O1-S2-N4-C5 29°; S2-N4-C5-C6 -88°; O1-S2-C14-C15 6°; N4 on C5 equatorial; C9 on C8 axial; C11 on C12 equatorial | 0.4
- 4: O1-S2-N4-C5 -151°; S2-N4-C5-C6 -72°; O1-S2-C14-C15 125°; N4 on C5 equatorial; C9 on C8 axial; C11 on C12 equatorial | 0.5
- 5: O1-S2-N4-C5 -151°; S2-N4-C5-C6 -69°; O1-S2-C14-C15 128°; N4 on C5 axial; C9 on C8 equatorial; C11 on C12 axial | 4.3

### O=S(=O)(N[C@@H]1CC[C@H]2CCC[C@@H]2C1)c1cccnc1

- 1: O1-S2-N4-C5 -50°; S2-N4-C5-C6 -134°; O1-S2-C14-C15 13°; N4 on C5 equatorial; C9 on C8 equatorial; C11 on C12 equatorial | 0.0
- 2: O1-S2-N4-C5 28°; S2-N4-C5-C6 -86°; O1-S2-C14-C15 170°; N4 on C5 equatorial; C9 on C8 equatorial; C11 on C12 equatorial | 0.7
- 3: O1-S2-N4-C5 -28°; S2-N4-C5-C6 -147°; O1-S2-C14-C15 -171°; N4 on C5 equatorial; C9 on C8 equatorial; C11 on C12 equatorial | 0.9
- 4: O1-S2-N4-C5 -160°; S2-N4-C5-C6 -149°; O1-S2-C14-C15 139°; N4 on C5 equatorial; C9 on C8 equatorial; C11 on C12 equatorial | 1.3
- 5: O1-S2-N4-C5 20°; S2-N4-C5-C6 -167°; O1-S2-C14-C15 -177°; N4 on C5 equatorial; C9 on C8 equatorial; C11 on C12 equatorial | 1.9